# Computed tautomeric equilibria (gas phase, 298.15 K, from a machine-learned potential, ±1.7 kJ/mol)

tautomer A,tautomer B,ΔH (A to B) (kJ/mol),ΔG (A to B) (kJ/mol)
NCc1c[nH]c(=O)cn1,NCc1cnc(O)cn1,-5,-5
N=C1C=NC(C=O)N1,Nc1c[nH]c(C=O)n1,-85,-86
NC1=NC(=CO)N=C1,Nc1c[nH]c(C=O)n1,-39,-41
NC1=NC(C=O)N=C1,Nc1c[nH]c(C=O)n1,-67,-66
N=C1C=NC(=CO)N1,Nc1c[nH]c(C=O)n1,-81,-81
COC(=O)CNC(O)=CC(F)(F)F,COC(=O)CNC(=O)CC(F)(F)F,-85,-86
COC(O)=CNC(=O)CC(F)(F)F,COC(=O)CNC(=O)CC(F)(F)F,-103,-104
COC(=O)CN=C(O)CC(F)(F)F,COC(=O)CNC(=O)CC(F)(F)F,-56,-61
COC(O)=CNC(O)=CC(F)(F)F,COC(=O)CNC(=O)CC(F)(F)F,-197,-196